# Calculated vibrations (isolated molecules, harmonic)

## C[C@H]1NCC[C@@](/C=N\c2cscc2C(F)F)(Cc2ccncn2)N1, C16H19F2N5S

Frequencies (harmonic, cm-1): 24, 34, 36, 45, 66, 71, 75, 96, 111, 146, 158, 182, 214, 229, 234, 252, 274, 283, 298, 342, 354, 371, 380, 409, 422, 446, 487, 502, 520, 539, 556, 568, 588, 608, 624, 665, 681, 690, 706, 752, 753, 786, 808, 819, 833, 841, 851, 855, 877, 886, 906, 920, 924, 951, 982, 993, 1011, 1019, 1022, 1036, 1064, 1065, 1095, 1098, 1112, 1123, 1147, 1151, 1172, 1183, 1196, 1202, 1208, 1210, 1229, 1241, 1264, 1294, 1301, 1321, 1360, 1365, 1366, 1382, 1389, 1390, 1418, 1422, 1425, 1428, 1451, 1456, 1467, 1478, 1484, 1486, 1502, 1510, 1512, 1522, 1593, 1599, 1632, 1708, 2841, 2970, 3040, 3041, 3052, 3097, 3098, 3107, 3112, 3113, 3114, 3140, 3178, 3189, 3200, 3245, 3260, 3510, 3524
Zero-point energy: 215.8 kcal/mol
Entropy at 298.15 K (vibrations below 60 cm^-1 counted as 60): 640.1 J/(mol K)
Rotational constants (GHz): 0.265, 0.191, 0.124

## C[C@H]1NCC[C@@](CN)(NS(=O)(=O)c2cccs2)O1, C10H17N3O3S2

Frequencies (harmonic, cm-1): 32, 38, 48, 90, 107, 132, 140, 159, 184, 199, 218, 227, 237, 255, 293, 308, 320, 330, 358, 379, 385, 426, 475, 491, 522, 545, 568, 583, 594, 616, 664, 674, 727, 759, 765, 804, 836, 868, 872, 888, 911, 919, 921, 931, 962, 981, 1018, 1040, 1058, 1081, 1088, 1104, 1114, 1133, 1145, 1170, 1189, 1196, 1218, 1253, 1254, 1281, 1297, 1364, 1373, 1380, 1382, 1387, 1390, 1401, 1406, 1427, 1436, 1452, 1482, 1493, 1494, 1501, 1507, 1518, 1554, 1673, 3022, 3042, 3051, 3052, 3068, 3106, 3112, 3115, 3134, 3152, 3225, 3237, 3253, 3498, 3502, 3577, 3592
Zero-point energy: 178.3 kcal/mol
Entropy at 298.15 K (vibrations below 60 cm^-1 counted as 60): 564.9 J/(mol K)
Rotational constants (GHz): 0.691, 0.228, 0.209

## C[C@H]1NCC[C@H](NC(=O)[C@@H](C(F)F)C(F)(F)F)S1, C9H13F5N2OS

Frequencies (harmonic, cm-1): 17, 35, 44, 68, 77, 86, 104, 149, 158, 182, 211, 230, 237, 270, 309, 313, 333, 336, 358, 383, 394, 416, 453, 506, 518, 537, 572, 609, 622, 633, 689, 728, 740, 779, 863, 880, 887, 911, 929, 960, 989, 1035, 1047, 1083, 1085, 1093, 1118, 1138, 1166, 1172, 1181, 1223, 1233, 1251, 1257, 1294, 1312, 1318, 1323, 1346, 1372, 1374, 1386, 1404, 1409, 1415, 1438, 1479, 1491, 1497, 1500, 1512, 1538, 1763, 3042, 3043, 3046, 3047, 3078, 3090, 3100, 3105, 3123, 3130, 3137, 3502, 3639
Zero-point energy: 147.0 kcal/mol
Entropy at 298.15 K (vibrations below 60 cm^-1 counted as 60): 572.4 J/(mol K)
Rotational constants (GHz): 0.772, 0.202, 0.192

## C[C@H]1NCC[C@H](Sc2cnc(B(O)O)c(N)n2)[C@@H]1CO, C11H19BN4O3S

Frequencies (harmonic, cm-1): 22, 31, 46, 70, 85, 89, 112, 140, 154, 188, 204, 210, 217, 229, 232, 241, 262, 301, 324, 335, 349, 356, 382, 417, 457, 471, 486, 517, 524, 536, 560, 572, 577, 636, 644, 651, 674, 700, 720, 751, 788, 809, 812, 881, 894, 897, 940, 983, 986, 1000, 1020, 1023, 1042, 1066, 1070, 1077, 1091, 1103, 1136, 1156, 1168, 1190, 1196, 1207, 1230, 1237, 1252, 1264, 1275, 1290, 1325, 1335, 1355, 1367, 1383, 1393, 1397, 1408, 1420, 1424, 1460, 1461, 1481, 1489, 1498, 1502, 1506, 1520, 1525, 1566, 1586, 1650, 2957, 3016, 3034, 3046, 3052, 3069, 3076, 3082, 3084, 3107, 3108, 3119, 3186, 3536, 3587, 3725, 3764, 3860, 3862
Zero-point energy: 201.4 kcal/mol
Entropy at 298.15 K (vibrations below 60 cm^-1 counted as 60): 609.1 J/(mol K)
Rotational constants (GHz): 0.725, 0.139, 0.124

## C[C@H]1NCC[C@@H](Sc2cnc(B(O)O)c(N)n2)[C@@H]1CO, C11H19BN4O3S

Frequencies (harmonic, cm-1): 21, 29, 40, 69, 74, 89, 107, 141, 162, 198, 200, 216, 226, 230, 236, 263, 277, 316, 320, 326, 345, 370, 396, 407, 437, 460, 471, 498, 517, 522, 538, 561, 567, 575, 640, 650, 674, 700, 720, 780, 797, 812, 832, 881, 894, 907, 961, 970, 983, 1012, 1020, 1041, 1049, 1070, 1085, 1099, 1106, 1140, 1146, 1156, 1163, 1189, 1194, 1214, 1230, 1237, 1254, 1265, 1270, 1286, 1304, 1331, 1362, 1366, 1376, 1383, 1397, 1417, 1423, 1424, 1460, 1465, 1477, 1486, 1497, 1500, 1507, 1512, 1512, 1566, 1585, 1650, 2887, 2931, 2997, 3037, 3041, 3043, 3066, 3080, 3084, 3099, 3114, 3155, 3187, 3528, 3589, 3727, 3767, 3856, 3856
Zero-point energy: 201.1 kcal/mol
Entropy at 298.15 K (vibrations below 60 cm^-1 counted as 60): 609.2 J/(mol K)
Rotational constants (GHz): 0.636, 0.145, 0.138

## C[C@H]1NCC[C@@H]1C=O, C6H11NO

Frequencies (harmonic, cm-1): 44, 74, 214, 232, 252, 311, 333, 471, 556, 597, 692, 784, 823, 877, 942, 952, 965, 1011, 1054, 1071, 1097, 1129, 1149, 1180, 1218, 1236, 1274, 1318, 1339, 1350, 1385, 1401, 1415, 1424, 1441, 1497, 1498, 1505, 1527, 1778, 2905, 2919, 2972, 3035, 3041, 3083, 3106, 3110, 3124, 3138, 3524
Zero-point energy: 104.9 kcal/mol
Entropy at 298.15 K (vibrations below 60 cm^-1 counted as 60): 371.4 J/(mol K)
Rotational constants (GHz): 2.851, 1.838, 1.264